Calculated enthalpies of homolysis (gas phase, 298.15 K, machine-learned potential, ±2 kJ/mol):

**NC(=O)C1CC(Cl)C(=O)O1**

bond: radicals formed | enthalpy of homolysis (kJ/mol)
C-N: amino radical, [NH2] + O=[C]C1CC(Cl)C(=O)O1 | 433
C-C: N[C]=O + O=C1O[CH]CC1Cl | 364
C-Cl: NC(=O)C1C[CH]C(=O)O1 + chlorine atom, [Cl] | 313
N-H: [NH]C(=O)C1CC(Cl)C(=O)O1 + hydrogen atom, [H] | 488
C-H: NC(=O)[C]1CC(Cl)C(=O)O1 + hydrogen atom, [H] | 383
C-H: NC(=O)C1[CH]C(Cl)C(=O)O1 + hydrogen atom, [H] | 413
C-H: NC(=O)C1C[C](Cl)C(=O)O1 + hydrogen atom, [H] | 377

**NC(=O)C1CC(F)OC1=O**

C-N: amino radical, [NH2] + O=[C]C1CC(F)OC1=O | 438
C-C: N[C]=O + O=C1[CH]CC(F)O1 | 352
C-F: NC(=O)C1C[CH]OC1=O + fluorine atom, [F] | 493
N-H: [NH]C(=O)C1CC(F)OC1=O + hydrogen atom, [H] | 482
C-H: NC(=O)[C]1CC(F)OC1=O + hydrogen atom, [H] | 379
C-H: NC(=O)C1[CH]C(F)OC1=O + hydrogen atom, [H] | 426
C-H: NC(=O)C1C[C](F)OC1=O + hydrogen atom, [H] | 429

**NC(=O)C1CC(N)C(=O)O1**

C-N: amino radical, [NH2] + NC1CC([C]=O)OC1=O | 431
C-C: N[C]=O + NC1C[CH]OC1=O | 362
C-N: NC(=O)C1C[CH]C(=O)O1 + amino radical, [NH2] | 338
N-H: [NH]C(=O)C1CC(N)C(=O)O1 + hydrogen atom, [H] | 485
C-H: NC(=O)[C]1CC(N)C(=O)O1 + hydrogen atom, [H] | 379
C-H: NC(=O)C1[CH]C(N)C(=O)O1 + hydrogen atom, [H] | 420
C-H: N[C]1CC(C(N)=O)OC1=O + hydrogen atom, [H] | 333
N-H: [NH]C1CC(C(N)=O)OC1=O + hydrogen atom, [H] | 423

**NC(=O)C1CC(N)OC1=O**

C-N: amino radical, [NH2] + NC1CC([C]=O)C(=O)O1 | 439
C-C: N[C]=O + NC1C[CH]C(=O)O1 | 355
C-N: NC(=O)C1C[CH]OC1=O + amino radical, [NH2] | 389
N-H: [NH]C(=O)C1CC(N)OC1=O + hydrogen atom, [H] | 480
C-H: NC(=O)[C]1CC(N)OC1=O + hydrogen atom, [H] | 377
C-H: NC(=O)C1[CH]C(N)OC1=O + hydrogen atom, [H] | 422
C-H: N[C]1CC(C(N)=O)C(=O)O1 + hydrogen atom, [H] | 406
N-H: [NH]C1CC(C(N)=O)C(=O)O1 + hydrogen atom, [H] | 442

**NC(=O)C1CC(O)C(=O)O1**

C-N: amino radical, [NH2] + O=[C]C1CC(O)C(=O)O1 | 430
C-C: N[C]=O + O=C1O[CH]CC1O | 362
C-O: NC(=O)C1C[CH]C(=O)O1 + hydroxyl radical, [OH] | 371
N-H: [NH]C(=O)C1CC(O)C(=O)O1 + hydrogen atom, [H] | 485
C-H: NC(=O)[C]1CC(O)C(=O)O1 + hydrogen atom, [H] | 382
C-H: NC(=O)C1[CH]C(O)C(=O)O1 + hydrogen atom, [H] | 424
C-H: NC(=O)C1C[C](O)C(=O)O1 + hydrogen atom, [H] | 352
O-H: NC(=O)C1CC([O])C(=O)O1 + hydrogen atom, [H] | 455

**NC(=O)C1CC(S)C(=O)O1**

C-N: amino radical, [NH2] + O=[C]C1CC(S)C(=O)O1 | 432
C-C: N[C]=O + O=C1O[CH]CC1S | 363
C-S: NC(=O)C1C[CH]C(=O)O1 + sulfanyl radical, [SH] | 283
N-H: [NH]C(=O)C1CC(S)C(=O)O1 + hydrogen atom, [H] | 489
C-H: NC(=O)[C]1CC(S)C(=O)O1 + hydrogen atom, [H] | 380
C-H: NC(=O)C1[CH]C(S)C(=O)O1 + hydrogen atom, [H] | 415
C-H: NC(=O)C1C[C](S)C(=O)O1 + hydrogen atom, [H] | 348
S-H: NC(=O)C1CC([S])C(=O)O1 + hydrogen atom, [H] | 371